A molecule relaxed and distorted: calculated positions (Å); atoms in the order of the SMILES, hydrogens last

C[C@@H]1CCC=C[C@H]1CN

11.734 eV higher:
atom	x (Å)	y (Å)	z (Å)
C1	1.291	1.381	-0.866
C2	0.517	0.482	-0.622
C3	-0.678	0.404	-1.678
C4	-1.403	-0.994	-1.647
C5	-2.043	-1.089	-0.267
C6	-1.330	-0.611	0.977
C7	-0.124	0.389	0.784
C8	0.836	0.162	1.891
N9	1.318	-0.976	1.871
H10	0.789	2.497	-0.832
H11	2.058	1.515	-2.040
H12	2.227	1.438	-0.037
H13	1.195	-0.361	-0.686
H14	-1.171	1.189	-1.645
H15	-0.133	0.444	-2.863
H16	-0.950	-1.840	-1.851
H17	-2.305	-0.732	-2.230
H18	-2.833	-1.802	-0.188
H19	-1.807	-0.697	1.593
H20	-0.511	1.440	1.099
H21	0.379	0.356	2.879
H22	1.646	0.854	1.880
H23	1.892	-1.379	2.667
H24	0.587	-1.862	1.689

Relaxed:
atom	x (Å)	y (Å)	z (Å)
C1	1.500	1.497	-0.830
C2	0.510	0.360	-0.627
C3	-0.546	0.351	-1.728
C4	-1.430	-0.887	-1.635
C5	-1.903	-1.109	-0.230
C6	-1.356	-0.496	0.821
C7	-0.176	0.437	0.741
C8	0.771	0.164	1.910
N9	1.378	-1.161	1.792
H10	0.994	2.464	-0.767
H11	1.967	1.428	-1.812
H12	2.295	1.483	-0.086
H13	1.054	-0.589	-0.666
H14	-1.167	1.248	-1.632
H15	-0.065	0.397	-2.707
H16	-0.876	-1.767	-1.978
H17	-2.290	-0.795	-2.302
H18	-2.734	-1.787	-0.076
H19	-1.767	-0.676	1.811
H20	-0.545	1.463	0.878
H21	0.203	0.300	2.840
H22	1.572	0.902	1.917
H23	1.955	-1.358	2.598
H24	0.655	-1.869	1.768